Computed heats of reaction (gas phase, 298.15 K, machine-learned potential, ±3 kJ/mol):

| reaction | type | reaction enthalpy (kJ/mol) | Gibbs energy of reaction (kJ/mol) |
| --- | --- | --- | --- |
| C#CC(N)C(=O)NCF + chlorine (ClCl) ⇌ C#CC(N)(Cl)C(=O)NCF + hydrogen chloride (Cl) | chlorination of a saturated carbon | -125.0 | -121.4 |
| C#CC(N)C(=O)NCF + hydrogen ([H][H]) ⇌ C=CC(N)C(=O)NCF | hydrogenation of the C#C bond to C=C | -183.3 | -144.6 |
| C#CC(N)C(=O)NCN + methane (C) ⇌ C#CC(C)N + NCNC=O | exchange of groups with methane | 31.2 | 21.9 |
| C#CC(N)C(=O)NCN + water (O) ⇌ C#CC(N)C(=O)O + NCN | hydrolysis of the C(=O)-N bond | 39.8 | 35.0 |
| C#CC(N)C(=O)NCS + hydrogen ([H][H]) ⇌ C=CC(N)C(=O)NCS | hydrogenation of the C#C bond to C=C | -182.6 | -144.3 |
| C#CC(N)C(=O)NCS + chlorine (ClCl) ⇌ C#CC(N)C(=O)NC(S)Cl + hydrogen chloride (Cl) | chlorination of a saturated carbon | -109.9 | -108.1 |
| C#CCC(N)C(=O)NC + methane (C) ⇌ propyne (C#CC) + CNC(=O)C(C)N | exchange of groups with methane | 11.6 | 5.4 |
| C#CCC(N)C(=O)NC + chlorine (ClCl) ⇌ C#CCC(N)C(=O)NCCl + hydrogen chloride (Cl) | chlorination of a saturated carbon | -124.6 | -119.8 |